Conformers, calculated (gas phase, atoms numbered as in the SMILES, hydrogens last, from a machine-learned potential, ±0.1 kcal/mol)

CCO[C@H]1CNCCC[C@H]2CCNC[C@H]21:

conformer	shape	ΔE (kcal/mol)
1	C1-C2-O3-C4 -177°; C2-O3-C4-C5 76°; C9 on C10 axial; C4 on C15 equatorial	0.00
2	C1-C2-O3-C4 85°; C2-O3-C4-C5 79°; C9 on C10 axial; C4 on C15 equatorial	1.22
3	C1-C2-O3-C4 -85°; C2-O3-C4-C5 147°; C9 on C10 axial; C4 on C15 equatorial	1.79
4	C1-C2-O3-C4 -71°; C2-O3-C4-C5 102°; C9 on C10 axial; C4 on C15 equatorial	2.13

CCO[C@H]1CNCCC[C@@H]2CCNC[C@H]21:

conformer	shape	ΔE (kcal/mol)
1	C1-C2-O3-C4 -172°; C2-O3-C4-C5 166°; C9 on C10 equatorial; C4 on C15 equatorial	0.00
2	C1-C2-O3-C4 179°; C2-O3-C4-C5 72°; C9 on C10 equatorial; C4 on C15 equatorial	0.09
3	C1-C2-O3-C4 81°; C2-O3-C4-C5 76°; C9 on C10 equatorial; C4 on C15 equatorial	1.40
4	C1-C2-O3-C4 -82°; C2-O3-C4-C5 158°; C9 on C10 equatorial; C4 on C15 equatorial	1.50
5	C1-C2-O3-C4 -71°; C2-O3-C4-C5 111°; C9 on C10 equatorial; C4 on C15 equatorial	1.99

CCO[C@H]1CNCCC[C@@H]2CCNC[C@@H]21:

conformer	shape	ΔE (kcal/mol)
1	C1-C2-O3-C4 -177°; C2-O3-C4-C5 86°; C9 on C10 axial; C4 on C15 equatorial	0.00
2	C1-C2-O3-C4 83°; C2-O3-C4-C5 86°; C9 on C10 axial; C4 on C15 equatorial	0.72
3	C1-C2-O3-C4 -176°; C2-O3-C4-C5 90°; C9 on C10 equatorial; C4 on C15 axial	1.13
4	C1-C2-O3-C4 84°; C2-O3-C4-C5 89°; C9 on C10 equatorial; C4 on C15 axial	1.41
5	C1-C2-O3-C4 -72°; C2-O3-C4-C5 110°; C9 on C10 equatorial; C4 on C15 axial	2.30